## Bond lengths and angles, calculated (gas phase, atoms numbered as in the SMILES, hydrogens last)

### Cc1ncc2c(n1)CS[C@@]1(C)CCS[C@@H]21

bond	length (Å)
C1-C2	1.495
C2:N3	1.335
N3:C4	1.335
C4:C5	1.384
C5:C6	1.396
C6:N7	1.330
C6-C8	1.491
C8-S9	1.816
S9-C10	1.840
C10-C11	1.524
C10-C12	1.529
C12-C13	1.519
C13-S14	1.822
S14-C15	1.839
N7:C2	1.342
C15-C10	1.542
C15-C5	1.492

angle	value (degrees)
C1-C2-N3	117.5
C1-C2-N7	116.8
N3-C2-N7	125.6
C2-N3-C4	116.4
N3-C4-C5	123.0
C4-C5-C6	115.9
C4-C5-C15	122.9
C6-C5-C15	121.2
C5-C6-N7	122.2
C5-C6-C8	119.1
N7-C6-C8	118.7
C6-N7-C2	116.9
C6-C8-S9	110.4
C8-S9-C10	103.8

### Cc1ncc2cnncc2c1C(=O)Cn1cnnc1

bond	length (Å)
C1-C2	1.496
C2:N3	1.365
N3:C4	1.309
C4:C5	1.413
C5:C6	1.415
C6:N7	1.310
N7:N8	1.365
N8:C9	1.309
C9:C10	1.422
C10:C11	1.415
C11-C12	1.500
C12=O13	1.207
C12-C14	1.534
C14-N15	1.442
N15:C16	1.364
C16:N17	1.305
N17:N18	1.383
N18:C19	1.305
C11:C2	1.382
C19:N15	1.364
C10:C5	1.395

angle	value (degrees)
C1-C2-N3	114.2
C1-C2-C11	123.5
N3-C2-C11	122.3
C2-N3-C4	119.2
N3-C4-C5	123.0
C4-C5-C6	124.7
C4-C5-C10	118.2
C6-C5-C10	117.1
C5-C6-N7	124.2
C6-N7-N8	118.9
N7-N8-C9	120.0
N8-C9-C10	124.2
C9-C10-C11	125.8
C9-C10-C5	115.5

### Cc1ncc2nnnc(C(=O)CN(C3CC3)C(C)(C)C)c2n1

bond	length (Å)
C1-C2	1.491
C2:N3	1.374
N3:C4	1.307
C4:C5	1.416
C5:N6	1.365
N6:N7	1.285
N7:N8	1.372
N8:C9	1.311
C9-C10	1.515
C10=O11	1.206
C10-C12	1.509
C12-N13	1.465
N13-C14	1.442
C14-C15	1.497
C15-C16	1.503
N13-C17	1.491
C17-C18	1.526
C17-C19	1.526
C17-C20	1.532
C9:C21	1.416
C21:N22	1.353
N22:C2	1.315
C21:C5	1.386
C16-C14	1.502

angle	value (degrees)
C1-C2-N3	115.4
C1-C2-N22	118.5
N3-C2-N22	126.2
C2-N3-C4	117.5
N3-C4-C5	121.2
C4-C5-N6	120.5
C4-C5-C21	116.7
N6-C5-C21	122.7
C5-N6-N7	119.5
N6-N7-N8	121.4
N7-N8-C9	120.7
N8-C9-C10	115.2
N8-C9-C21	121.3
C10-C9-C21	123.5

### Cc1nccc(C(N)=O)c1Sc1ccccn1

bond	length (Å)
C1-C2	1.499
C2:N3	1.335
N3:C4	1.337
C4:C5	1.383
C5:C6	1.391
C6-C7	1.506
C7-N8	1.350
C7=O9	1.217
C6:C10	1.393
C10-S11	1.774
S11-C12	1.771
C12:C13	1.396
C13:C14	1.385
C14:C15	1.391
C15:C16	1.386
C16:N17	1.338
C10:C2	1.409
N17:C12	1.333

angle	value (degrees)
C1-C2-N3	116.3
C1-C2-C10	121.9
N3-C2-C10	121.8
C2-N3-C4	118.4
N3-C4-C5	123.8
C4-C5-C6	118.5
C5-C6-C7	117.5
C5-C6-C10	118.4
C7-C6-C10	124.1
C6-C7-N8	114.2
C6-C7-O9	121.1
N8-C7-O9	124.5
C6-C10-S11	121.2
C6-C10-C2	119.1

### Cc1nccc(CC(=O)[C@@H]2CCCC[C@@H]2N)c1C#CN

bond	length (Å)
C1-C2	1.497
C2:N3	1.334
N3:C4	1.336
C4:C5	1.386
C5:C6	1.388
C6-C7	1.495
C7-C8	1.521
C8=O9	1.212
C8-C10	1.512
C10-C11	1.524
C11-C12	1.526
C12-C13	1.526
C13-C14	1.528
C14-C15	1.526
C15-N16	1.464
C6:C17	1.400
C17-C18	1.425
C18#C19	1.212
C19-N20	1.350
C17:C2	1.409
C15-C10	1.552

angle	value (degrees)
C1-C2-N3	117.3
C1-C2-C17	120.2
N3-C2-C17	122.4
C2-N3-C4	118.1
N3-C4-C5	123.5
C4-C5-C6	119.1
C5-C6-C7	121.9
C5-C6-C17	117.9
C7-C6-C17	120.2
C6-C7-C8	114.3
C7-C8-O9	122.4
C7-C8-C10	115.8
O9-C8-C10	121.7
C8-C10-C11	112.9

### Cc1nccc(NO)n1

bond	length (Å)
C1-C2	1.495
C2:N3	1.335
N3:C4	1.338
C4:C5	1.381
C5:C6	1.393
C6-N7	1.390
N7-O8	1.411
C6:N9	1.330
N9:C2	1.337

angle	value (degrees)
C1-C2-N3	117.3
C1-C2-N9	116.8
N3-C2-N9	125.8
C2-N3-C4	115.8
N3-C4-C5	123.6
C4-C5-C6	115.3
C5-C6-N7	123.0
C5-C6-N9	122.6
N7-C6-N9	114.3
C6-N7-O8	113.1
C6-N9-C2	116.8